Calculated forces (±0.009 eV/Å), one bond to hydrogen stretched or pressed. Atoms in the order of the SMILES, hydrogens last

molecule,bond,relaxed length (Å),length (Å),"force on H, away from its neighbour (eV/Å)",energy above the relaxed shape (eV)
CN(C)/C=C/C=C\C=O,C3–H15,1.10,1.31,-3.72,0.50
O/N=C(\Cc1ccccc1)B(O)O,C7–H18,1.08,1.40,-4.75,1.03